Vibrations of O=C(O)C/C=C\CCO, C6H10O3 (computed, isolated molecules, harmonic)

Vibrational wavenumbers, cm⁻¹: 60, 66, 121, 161, 189, 240, 276, 306, 413, 443, 521, 542, 624, 715, 747, 774, 861, 902, 917, 951, 1008, 1016, 1033, 1098, 1123, 1173, 1216, 1252, 1286, 1298, 1314, 1316, 1364, 1419, 1439, 1452, 1479, 1492, 1528, 1713, 1834, 3027, 3052, 3071, 3076, 3105, 3130, 3146, 3168, 3580, 3853
Zero-point energy: 99.9 kcal/mol
Entropy at 298.15 K (vibrations below 60 cm^-1 counted as 60): 403.6 J/(mol K)
Rotational constants (GHz): 2.804, 1.034, 0.820